Conformers, computed (gas phase, atoms numbered as in the SMILES, hydrogens last, machine-learned potential, ±0.1 kcal/mol)

O[C@@H](Cc1ccccc1)[C@@H](O)c1cccs1:

conformer: shape | energy above the lowest (kcal/mol)
- 1: H17-O1-C2-C3 -170°; O1-C2-C3-C4 72°; C2-C3-C4-C5 117°; O1-C2-C10-O11 56°; C2-C10-O11-H27 180°; hydrogen bond O1-H···O11 2.15 Å | 0.00
- 2: H17-O1-C2-C3 57°; O1-C2-C3-C4 -60°; C2-C3-C4-C5 -83°; O1-C2-C10-O11 56°; C2-C10-O11-H27 -44°; hydrogen bond O11-H···O1 2.14 Å | 0.69
- 3: H17-O1-C2-C3 -73°; O1-C2-C3-C4 -175°; C2-C3-C4-C5 78°; O1-C2-C10-O11 -58°; C2-C10-O11-H27 159° | 0.83
- 4: H17-O1-C2-C3 -167°; O1-C2-C3-C4 -176°; C2-C3-C4-C5 54°; O1-C2-C10-O11 47°; C2-C10-O11-H27 171°; hydrogen bond O1-H···O11 2.05 Å | 1.43
- 5: H17-O1-C2-C3 54°; O1-C2-C3-C4 -58°; C2-C3-C4-C5 -83°; O1-C2-C10-O11 -55°; C2-C10-O11-H27 50°; hydrogen bond O11-H···O1 2.20 Å | 1.64

O[C@H](Cc1ccccc1)[C@@H](O)c1cccs1:

- 1: H17-O1-C2-C3 -47°; O1-C2-C3-C4 58°; C2-C3-C4-C5 81°; O1-C2-C10-O11 58°; C2-C10-O11-H27 -48°; hydrogen bond O11-H···O1 2.20 Å | 0.00
- 2: H17-O1-C2-C3 174°; O1-C2-C3-C4 177°; C2-C3-C4-C5 109°; O1-C2-C10-O11 -56°; C2-C10-O11-H27 163°; hydrogen bond O1-H···O11 2.20 Å | 0.67
- 3: H17-O1-C2-C3 91°; O1-C2-C3-C4 -66°; C2-C3-C4-C5 75°; O1-C2-C10-O11 52°; C2-C10-O11-H27 66°; hydrogen bond O1-H···O11 2.18 Å | 0.90
- 4: H17-O1-C2-C3 175°; O1-C2-C3-C4 -67°; C2-C3-C4-C5 -101°; O1-C2-C10-O11 -179°; C2-C10-O11-H27 176° | 0.95
- 5: H17-O1-C2-C3 -53°; O1-C2-C3-C4 60°; C2-C3-C4-C5 77°; O1-C2-C10-O11 176°; C2-C10-O11-H27 167° | 1.94

O[C@@H](Cc1ccccc1)[C@@H](O)c1ccncc1:

- 1: H18-O1-C2-C3 57°; O1-C2-C3-C4 -60°; C2-C3-C4-C5 -80°; O1-C2-C10-O11 54°; C2-C10-O11-H28 -43°; hydrogen bond O11-H···O1 2.12 Å | 0.00
- 2: H18-O1-C2-C3 170°; O1-C2-C3-C4 -177°; C2-C3-C4-C5 77°; O1-C2-C10-O11 -54°; C2-C10-O11-H28 37°; hydrogen bond O11-H···O1 2.20 Å | 0.56
- 3: H18-O1-C2-C3 -171°; O1-C2-C3-C4 72°; C2-C3-C4-C5 -60°; O1-C2-C10-O11 56°; C2-C10-O11-H28 -174°; hydrogen bond O1-H···O11 2.15 Å | 0.79
- 4: H18-O1-C2-C3 -48°; O1-C2-C3-C4 54°; C2-C3-C4-C5 97°; O1-C2-C10-O11 49°; C2-C10-O11-H28 -37°; hydrogen bond O11-H···O1 2.09 Å | 1.15
- 5: H18-O1-C2-C3 -73°; O1-C2-C3-C4 -173°; C2-C3-C4-C5 77°; O1-C2-C10-O11 -57°; C2-C10-O11-H28 175° | 1.60